Calculated dissociation curves of CSCC(=N)O and C1CCOC1 (tetrahydrofuran), N···C (isolated molecules, molecules kept rigid in the shapes that they have in contact, zero with the same shapes far apart, ±0.4 kJ/mol)

| distance (Å) | energy (kJ/mol) |
| --- | --- |
| 2.99 | -11.2 |
| 3.19 | -18.0 |
| 3.39 | -19.6 |
| 3.59 | -18.7 |
| 3.79 | -16.7 |
| 4.09 | -13.2 |
| 4.39 | -10.1 |
| 4.89 | -6.3 |
| 5.39 | -4.0 |
| 6.39 | -1.8 |
| 7.39 | -1.0 |
| 9.39 | -0.4 |